Proton affinities, calculated (isolated molecules, 298.15 K, machine-learned potential, ±2 kJ/mol)

C=Cc1c[nH]c(C)n1

| ion formed | atom | proton affinity (kJ/mol) |
| --- | --- | --- |
| C=Cc1c[nH]c(C)[nH+]1 | N | 969.6 |

COC=CO[Si](C)(C)C

| ion formed | atom | proton affinity (kJ/mol) |
| --- | --- | --- |
| COC=C[OH+][Si](C)(C)C | O | 852.4 |
| C[OH+]C=CO[Si](C)(C)C | O | 834.6 |

C=CCCC(=O)CC#N

| ion formed | atom | proton affinity (kJ/mol) |
| --- | --- | --- |
| C=CCCC(=[OH+])CC#N | O | 803.0 |
| C=CCCC(=O)CC#[NH+] | N | 797.5 |

NCC1CCCCC1c1ccccc1

| ion formed | atom | proton affinity (kJ/mol) |
| --- | --- | --- |
| [NH3+]CC1CCCCC1c1ccccc1 | N | 965.6 |

CN(C)c1nc2ccc(CN)cc2[nH]1

| ion formed | atom | proton affinity (kJ/mol) |
| --- | --- | --- |
| CN(C)c1[nH]c2cc(CN)ccc2[nH+]1 | N | 1006.6 |
| CN(C)c1nc2ccc(C[NH3+])cc2[nH]1 | N | 954.6 |
| C[NH+](C)c1nc2ccc(CN)cc2[nH]1 | N | 905.5 |

COc1cc(O)c(C(C)(C)C)o1

| ion formed | atom | proton affinity (kJ/mol) |
| --- | --- | --- |
| COc1cc([OH2+])c(C(C)(C)C)o1 | O | 766.4 |
| C[OH+]c1cc(O)c(C(C)(C)C)o1 | O | 761.7 |

COCc1ccnnn1

| ion formed | atom | proton affinity (kJ/mol) |
| --- | --- | --- |
| COCc1ccnn[nH+]1 | N | 901.4 |
| COCc1ccn[nH+]n1 | N | 901.1 |
| COCc1cc[nH+]nn1 | N | 890.5 |